# Enthalpies of homolysis, calculated (gas phase, 298.15 K, machine-learned potential, ±0.4 kcal/mol)

## CC(=O)OCC(S)Br

| bond | radicals formed | enthalpy of homolysis (kcal/mol) |
| --- | --- | --- |
| C-C | methyl radical ([CH3]) + O=[C]OCC(S)Br | 95.8 |
| C-O | acetyl radical (C[C]=O) + [O]CC(S)Br | 100.2 |
| C-O | CC([O])=O + [CH2]C(S)Br | 86.8 |
| C-C | [CH2]OC(C)=O + S[CH]Br | 83.4 |
| C-S | CC(=O)OC[CH]Br + sulfanyl radical ([SH]) | 72.1 |
| C-Br | CC(=O)OC[CH]S + bromine atom ([Br]) | 61.4 |
| C-H | [CH2]C(=O)OCC(S)Br + hydrogen atom ([H]) | 99.2 |
| C-H | CC(=O)O[CH]C(S)Br + hydrogen atom ([H]) | 96.6 |
| C-H | CC(=O)OC[C](S)Br + hydrogen atom ([H]) | 92.3 |
| S-H | CC(=O)OCC([S])Br + hydrogen atom ([H]) | 87.7 |

## FC(F)(F)C1CS1

| bond | radicals formed | enthalpy of homolysis (kcal/mol) |
| --- | --- | --- |
| C-F | fluorine atom ([F]) + F[C](F)C1CS1 | 124.0 |
| C-C | F[C](F)F + [CH]1CS1 | 99.5 |
| C-H | FC(F)(F)[C]1CS1 + hydrogen atom ([H]) | 102.1 |
| C-H | FC(F)(F)C1[CH]S1 + hydrogen atom ([H]) | 102.3 |